Electron affinities of radicals, computed (gas phase, 298.15 K, ±0.02 eV)

radical: anion | electron affinity (eV)
O=C(CC1CO1)[N]CCO: O=C(CC1CO1)[N-]CCO | 3.200
[O]CCNC(=O)CC1CO1: O=C(CC1CO1)NCC[O-] | 2.556
O=C([CH]CCO)NCCc1ccccc1: O=C([CH-]CCO)NCCc1ccccc1 | 1.955
O=C(CCCO)[N]CCc1ccccc1: O=C(CCCO)[N-]CCc1ccccc1 | 3.214
O=C(CCCl)[N]CC1CO1: O=C(CCCl)[N-]CC1CO1 | 3.230
O=C([CH]CF)NCc1ccc(F)cc1: O=C([CH-]CF)NCc1ccc(F)cc1 | 2.262
O=C(CCF)[N]Cc1ccc(F)cc1: O=C(CCF)[N-]Cc1ccc(F)cc1 | 3.242
O=C([CH]CO)NCC(F)(F)F: O=C([CH-]CO)NCC(F)(F)F | 2.107
O=C(CCO)[N]CC(F)(F)F: O=C(CCO)[N-]CC(F)(F)F | 3.654
O=C([CH]CO)NCC1CC1: O=C([CH-]CO)NCC1CC1 | 1.766
[O]CCC(=O)NCC1CC1: O=C(CC[O-])NCC1CC1 | 2.872
O=C(CCO)[N]CC1CC1: O=C(CCO)[N-]CC1CC1 | 3.163